A relaxed molecule: calculated positions (Å); atoms in the order of the SMILES, hydrogens last

20
C6H12BN
C -2.097 0.004 -1.366
C -1.008 -0.665 -0.539
C -1.558 -1.118 0.808
C 0.185 0.266 -0.335
B 1.466 -0.338 0.293
C 2.655 0.553 0.831
C 2.498 1.989 0.643
N 2.336 3.122 0.472
H -2.469 0.894 -0.853
H -1.720 0.315 -2.340
H -2.941 -0.668 -1.526
H -0.657 -1.549 -1.080
H -0.798 -1.636 1.394
H -1.899 -0.256 1.385
H -2.405 -1.793 0.683
H 0.539 0.651 -1.308
H -0.119 1.178 0.194
H 1.634 -1.519 0.366
H 3.596 0.227 0.380
H 2.764 0.341 1.900

Bonds of each atom but hydrogen, with their lengths:
C1: C2 1.522, H9 1.093, H10 1.090, H11 1.091
C2: C1 1.522, C3 1.524, C4 1.527, H12 1.094
C3: C2 1.524, H13 1.091, H14 1.092, H15 1.090
C4: C2 1.527, B5 1.549, H16 1.105, H17 1.097
B5: C4 1.549, C6 1.580, H18 1.195
C6: B5 1.580, C7 1.457, H19 1.093, H20 1.095
C7: C6 1.457, N8 1.157
N8: C7 1.157

Triple bond: C7#N8

SMILES: CC(C)CBCC#N